Molecules relaxed and distorted, computed positions (Å). Atoms in the order of the SMILES, hydrogens last

## C#CC(=O)O

4.05 eV higher:
7
positions
C 0.37 1.64 0.46
C 0.08 0.70 0.26
C -0.17 -0.71 0.14
O -0.62 -1.59 0.82
O 0.10 -1.10 -1.15
H 0.64 2.86 0.67
H -0.23 -2.07 -1.33

Relaxed:
7
positions
C 0.39 1.82 0.50
C 0.11 0.66 0.28
C -0.24 -0.72 0.06
O -0.72 -1.44 0.90
O 0.04 -1.11 -1.19
H 0.63 2.83 0.70
H -0.22 -2.04 -1.25

## O=C(/C=C/Br)OCc1ccc(Cl)cc1

Relaxed:
22
positions
O 0.36 1.25 1.92
C -0.19 1.82 1.01
C -1.37 2.70 1.15
C -1.89 2.89 2.36
Br -3.37 3.98 2.66
O 0.20 1.76 -0.27
C 1.33 0.90 -0.54
C 0.91 -0.52 -0.74
C 0.45 -0.94 -1.98
C 0.03 -2.25 -2.18
C 0.07 -3.14 -1.12
Cl -0.46 -4.77 -1.35
C 0.52 -2.74 0.14
C 0.94 -1.43 0.32
H -1.77 3.16 0.26
H -1.48 2.42 3.24
H 2.04 0.99 0.28
H 1.76 1.31 -1.45
H 0.42 -0.24 -2.81
H -0.33 -2.58 -3.15
H 0.54 -3.45 0.95
H 1.28 -1.10 1.29

0.79 eV higher:
22
positions
O 0.36 1.25 1.92
C -0.19 1.82 1.01
C -1.37 2.70 1.15
C -1.89 2.89 2.36
Br -3.19 3.85 2.63
O 0.20 1.76 -0.27
C 1.33 0.90 -0.54
C 0.91 -0.52 -0.74
C 0.45 -0.94 -1.98
C 0.03 -2.25 -2.18
C 0.07 -3.14 -1.12
Cl -0.46 -4.77 -1.35
C 0.52 -2.74 0.14
C 0.94 -1.43 0.32
H -1.77 3.16 0.26
H -1.48 2.42 3.24
H 2.04 0.99 0.28
H 1.76 1.31 -1.45
H 0.42 -0.24 -2.81
H -0.33 -2.58 -3.15
H 0.54 -3.45 0.95
H 1.28 -1.10 1.29

## CSCOCOCc1cccs1

Relaxed:
24
positions
C 1.48 -0.06 4.08
S 0.26 1.18 3.62
C 0.79 1.46 1.93
O 0.64 0.34 1.08
C -0.69 0.08 0.73
O -1.25 1.09 -0.07
C -0.62 1.22 -1.34
C -0.75 0.00 -2.20
C 0.24 -0.83 -2.63
C -0.24 -1.91 -3.42
C -1.60 -1.88 -3.56
S -2.29 -0.54 -2.74
H 1.25 -0.39 5.09
H 2.48 0.36 4.06
H 1.42 -0.91 3.41
H 1.85 1.70 1.92
H 0.22 2.31 1.56
H -0.67 -0.87 0.20
H -1.32 0.03 1.61
H 0.45 1.44 -1.22
H -1.10 2.08 -1.80
H 1.28 -0.67 -2.38
H 0.39 -2.67 -3.85
H -2.22 -2.57 -4.09

0.37 eV higher:
24
positions
C 1.48 -0.06 4.08
S 0.26 1.18 3.62
C 0.79 1.46 1.93
O 0.64 0.34 1.08
C -0.69 0.08 0.73
O -1.25 1.09 -0.07
C -0.62 1.22 -1.34
C -0.75 0.00 -2.20
C 0.24 -0.83 -2.63
C -0.24 -1.91 -3.42
C -1.60 -1.88 -3.56
S -2.29 -0.54 -2.74
H 1.25 -0.39 5.09
H 2.48 0.36 4.06
H 1.43 -0.81 3.49
H 1.85 1.70 1.92
H 0.22 2.31 1.56
H -0.67 -0.87 0.20
H -1.32 0.03 1.61
H 0.45 1.44 -1.22
H -1.10 2.08 -1.80
H 1.28 -0.67 -2.38
H 0.39 -2.67 -3.85
H -2.22 -2.57 -4.09